# Reaction thermochemistry (calculated, isolated molecules, 298.15 K, from a machine-learned potential, ±0.5 kcal/mol)

reaction	type	reaction enthalpy (kcal/mol)
C=NC(=O)CO -> C=NC(=O)C=O + hydrogen, [H][H]	loss of hydrogen from the alcohol	25.5
C=NC(=O)CO + hydrogen, [H][H] -> CNC(=O)CO	hydrogenation of the C=N bond	-37.4
C=NC(=O)CO + methane, C -> C=NC=O + ethanol, CCO	exchange of groups with methane	12.3
C=NC(=O)CO + chlorine, ClCl -> C=NC(=O)C(O)Cl + hydrogen chloride, Cl	chlorination of a saturated carbon	-31.1
C=NC(=O)COC + methane, C -> C=NC(C)=O + dimethyl ether, COC	exchange of groups with methane	2.3
C=NC(=O)COC + chlorine, ClCl -> C=NC(=O)C(Cl)OC + hydrogen chloride, Cl	chlorination of a saturated carbon	-29.9
C=NC(=O)COC + methane, C -> C=NC=O + CCOC	exchange of groups with methane	8.5
C=NC(=O)COC + chlorine, ClCl -> C=NC(=O)COCCl + hydrogen chloride, Cl	chlorination of a saturated carbon	-32.4
C=NC(=O)CS + methane, C -> C=NC(C)=O + methanethiol, CS	exchange of groups with methane	1.6
C=NC(=O)CS + chlorine, ClCl -> C=NC(=O)C(S)Cl + hydrogen chloride, Cl	chlorination of a saturated carbon	-25.8
C=NC(=O)CS + hydrogen, [H][H] -> CNC(=O)CS	hydrogenation of the C=N bond	-38.7
C=NC(=O)CS + methane, C -> C=NC=O + CCS	exchange of groups with methane	10.2
C=NC(=O)CS(C)=O + hydrogen, [H][H] -> CNC(=O)CS(C)=O	hydrogenation of the C=N bond	-40.2
C=NC(=O)CS(C)=O + chlorine, ClCl -> C=NC(=O)CS(=O)CCl + hydrogen chloride, Cl	chlorination of a saturated carbon	-25.2
C=NC(=O)CS(C)=O + methane, C -> C=NC=O + CCS(C)=O	exchange of groups with methane	11.0
C=NC(=O)CS(C)=O + methane, C -> C=NC(C)=O + dimethyl sulfoxide, CS(C)=O	exchange of groups with methane	2.4
C=NC(=O)CSC + hydrogen, [H][H] -> CNC(=O)CSC	hydrogenation of the C=N bond	-38.2
C=NC(=O)CSC + methane, C -> C=NC=O + CCSC	exchange of groups with methane	12.0
C=NC(=O)CSC + chlorine, ClCl -> C=NC(=O)CSCCl + hydrogen chloride, Cl	chlorination of a saturated carbon	-26.1
C=NC(=O)CSC + chlorine, ClCl -> C=NC(=O)C(Cl)SC + hydrogen chloride, Cl	chlorination of a saturated carbon	-24.7
C=NC(=O)C[N+](=O)[O-] + methane, C -> C=NC=O + CC[N+](=O)[O-]	exchange of groups with methane	6.0
C=NC(=O)C[N+](=O)[O-] + 3 hydrogen, [H][H] -> C=NC(=O)CN + 2 water, O	reduction of the nitro group with hydrogen	-108.0
C=NC(=O)C[N+](=O)[O-] + hydrogen, [H][H] -> CNC(=O)C[N+](=O)[O-]	hydrogenation of the C=N bond	-39.4
C=NC(=O)C[N+](=O)[O-] + methane, C -> C=NC(C)=O + nitromethane, C[N+](=O)[O-]	exchange of groups with methane	-1.4